**Calculated conformers (isolated molecules, atoms numbered as in the SMILES, hydrogens last, ±0.1 kcal/mol)**

O/N=C(/CF)C1CCC1

{"conformer": "1", "shape": "H10-O1-N2-C3 179°; N2-C3-C4-F5 -117°; N2-C3-C6-C7 -169°", "energy_above_the_lowest_kcal_per_mol": 0.00}
{"conformer": "2", "shape": "H10-O1-N2-C3 -179°; N2-C3-C4-F5 -124°; N2-C3-C6-C7 -55°", "energy_above_the_lowest_kcal_per_mol": 1.45}
{"conformer": "3", "shape": "H10-O1-N2-C3 -179°; N2-C3-C4-F5 -116°; N2-C3-C6-C7 -172°", "energy_above_the_lowest_kcal_per_mol": 1.46}
{"conformer": "4", "shape": "H10-O1-N2-C3 179°; N2-C3-C4-F5 4°; N2-C3-C6-C7 176°", "energy_above_the_lowest_kcal_per_mol": 3.30}
{"conformer": "5", "shape": "H10-O1-N2-C3 -180°; N2-C3-C4-F5 0°; N2-C3-C6-C7 -54°", "energy_above_the_lowest_kcal_per_mol": 4.14}

19
O/N=C(/CF)C1CCC1 conformer 1, 0.00 kcal/mol
O 1.0228 0.8844 -2.4472
N -0.1363 1.4400 -1.8919
C -0.5192 0.7838 -0.8605
C -1.7574 1.3220 -0.2217
F -1.4649 1.7559 1.0696
C 0.1843 -0.4050 -0.2998
C -0.4809 -1.2713 0.7947
C 0.9171 -1.4456 1.4287
C 1.3655 -0.1722 0.6807
H 1.1771 1.4540 -3.2038
H -2.1350 2.1666 -0.7911
H -2.5222 0.5504 -0.1337
H 0.5278 -1.0316 -1.1221
H -1.1214 -0.6743 1.4408
H -1.0157 -2.1619 0.4727
H 1.4207 -2.3286 1.0385
H 0.9814 -1.4462 2.5136
H 1.1933 0.7200 1.2805
H 2.3631 -0.1403 0.2519

19
O/N=C(/CF)C1CCC1 conformer 2, 1.45 kcal/mol
O 0.3048 -1.7672 1.3945
N 1.4225 -0.9407 1.2203
C 1.1991 0.0281 0.4135
C 2.4001 0.8891 0.1753
F 2.0878 2.2097 0.4769
C -0.0670 0.3720 -0.3016
C -0.7823 -0.6713 -1.2029
C -2.1266 -0.0587 -0.7502
C -1.4001 0.5455 0.4721
H 0.6311 -2.4110 2.0271
H 3.2282 0.5745 0.8043
H 2.6913 0.8628 -0.8756
H 0.1166 1.2767 -0.8815
H -0.5404 -0.6473 -2.2628
H -0.6520 -1.6775 -0.8170
H -2.4620 0.7169 -1.4370
H -2.9491 -0.7422 -0.5578
H -1.4448 -0.1174 1.3302
H -1.6570 1.5582 0.7723

19
O/N=C(/CF)C1CCC1 conformer 3, 1.46 kcal/mol
O 0.9474 -2.5468 -0.0683
N 1.7313 -1.4224 0.2140
C 0.9982 -0.3951 0.4357
C 1.7756 0.8467 0.7309
F 1.5174 1.2627 2.0329
C -0.4986 -0.4220 0.4071
C -1.2018 0.9538 0.5070
C -1.3185 0.9785 -1.0319
C -1.0664 -0.5446 -1.0389
H 1.6100 -3.2308 -0.1877
H 2.8395 0.6453 0.6386
H 1.4886 1.6646 0.0694
H -0.8379 -1.1903 1.0996
H -2.1769 0.8411 0.9765
H -0.6725 1.7650 0.9995
H -2.2501 1.3386 -1.4612
H -0.4912 1.5202 -1.4901
H -0.3996 -0.9520 -1.7939
H -1.9943 -1.1126 -1.0392

19
O/N=C(/CF)C1CCC1 conformer 4, 3.30 kcal/mol
O -1.3875 -1.9790 -1.1894
N -0.4996 -2.2800 -0.1392
C 0.1929 -1.2524 0.1649
C 1.1974 -1.3997 1.2685
F 1.2801 -2.6867 1.7334
C 0.0627 0.0764 -0.5059
C 0.8771 1.2995 -0.0190
C -0.3473 2.1770 -0.3590
C -1.2235 0.9095 -0.2763
H -1.8218 -2.8232 -1.3256
H 0.9298 -0.7528 2.1064
H 2.1828 -1.0977 0.9066
H 0.2011 -0.0622 -1.5792
H 1.0387 1.2737 1.0584
H 1.8218 1.5116 -0.5145
H -0.2901 2.5481 -1.3809
H -0.5782 3.0032 0.3083
H -1.6058 0.7560 0.7328
H -2.0305 0.7789 -0.9902

O=[N+]([O-])COCC(F)(F)F

{"conformer": "1", "shape": "O1-N2-C4-O5 -171°; N2-C4-O5-C6 -79°; C4-O5-C6-C7 -96°; O5-C6-C7-F8 62°", "energy_above_the_lowest_kcal_per_mol": 0.00}
{"conformer": "2", "shape": "O1-N2-C4-O5 -12°; N2-C4-O5-C6 75°; C4-O5-C6-C7 144°; O5-C6-C7-F8 -63°", "energy_above_the_lowest_kcal_per_mol": 0.69}
{"conformer": "3", "shape": "O1-N2-C4-O5 90°; N2-C4-O5-C6 -180°; C4-O5-C6-C7 -180°; O5-C6-C7-F8 61°", "energy_above_the_lowest_kcal_per_mol": 6.92}

14
O=[N+]([O-])COCC(F)(F)F conformer 1, 0.00 kcal/mol
O -1.9409 -2.6585 -0.3823
N -1.0952 -1.8553 -0.7333
O -0.1385 -2.0757 -1.4505
C -1.2725 -0.4513 -0.1679
O -0.4157 0.4438 -0.7506
C 0.9130 0.4162 -0.2750
C 1.1062 1.4648 0.7981
F 0.3145 1.2334 1.8545
F 2.3706 1.4472 1.2248
F 0.8348 2.6889 0.3569
H -1.1445 -0.5714 0.9070
H -2.2934 -0.1769 -0.4068
H 1.1905 -0.5547 0.1321
H 1.5710 0.6494 -1.1071

14
O=[N+]([O-])COCC(F)(F)F conformer 2, 0.69 kcal/mol
O -2.0765 -1.2034 -0.4935
N -1.5212 -1.7001 0.4678
O -1.9981 -2.5048 1.2475
C -0.0934 -1.2711 0.7785
O 0.4718 -0.5509 -0.2338
C 0.0349 0.7862 -0.3577
C 1.2200 1.6210 -0.7820
F 2.1873 1.6103 0.1363
F 1.7426 1.1964 -1.9285
F 0.8269 2.8875 -0.9487
H 0.4555 -2.1962 0.9099
H -0.1755 -0.7276 1.7212
H -0.7460 0.8709 -1.1098
H -0.3282 1.1818 0.5927

14
O=[N+]([O-])COCC(F)(F)F conformer 3, 6.92 kcal/mol
O 1.1579 -2.6931 -1.3291
N 0.0748 -2.1352 -1.3763
O -0.6918 -2.1201 -2.3244
C -0.3455 -1.3770 -0.1586
O 0.1504 -0.0901 -0.3384
C -0.1700 0.7387 0.7487
C 0.4040 2.1076 0.4683
F -0.1109 2.6435 -0.6337
F 0.1160 2.9152 1.4947
F 1.7254 2.0716 0.3313
H 0.1053 -1.8786 0.6976
H -1.4349 -1.4010 -0.1316
H -1.2508 0.8456 0.8718
H 0.2700 0.3728 1.6799

C=C(CO/C=C\CC#N)Cc1ccccc1

{"conformer": "1", "shape": "C1-C2-C3-O4 -129°; C2-C3-O4-C5 -155°; C3-O4-C5-C6 -178°; C5-C6-C7-C8 -71°; C1-C2-C10-C11 -125°", "energy_above_the_lowest_kcal_per_mol": 0.00}
{"conformer": "2", "shape": "C1-C2-C3-O4 -128°; C2-C3-O4-C5 -160°; C3-O4-C5-C6 -179°; C5-C6-C7-C8 -70°; C1-C2-C10-C11 -124°", "energy_above_the_lowest_kcal_per_mol": 0.01}
{"conformer": "3", "shape": "C1-C2-C3-O4 -131°; C2-C3-O4-C5 -171°; C3-O4-C5-C6 161°; C5-C6-C7-C8 -111°; C1-C2-C10-C11 -129°", "energy_above_the_lowest_kcal_per_mol": 0.21}
{"conformer": "4", "shape": "C1-C2-C3-O4 129°; C2-C3-O4-C5 158°; C3-O4-C5-C6 164°; C5-C6-C7-C8 -132°; C1-C2-C10-C11 124°", "energy_above_the_lowest_kcal_per_mol": 1.02}